Bonds broken and formed, computed (gas phase, 298.15 K, bond dissociation enthalpies in kcal/mol, machine-learned potential, ±0.5 kcal/mol)

CC(C)C1CCN(S)C1 + N (ammonia) → CN (methylamine) + CCC1CCN(S)C1
Broken: C-C in CC(C)C1CCN(S)C1 88.6, N-H in N (ammonia) 107.2
Formed: C-N in CN (methylamine) 84.2, C-H in CCC1CCN(S)C1 98.9
ΔH = 195.8 - 183.1 = 12.7 kcal/mol